**Computed conformers (isolated molecules, atoms numbered as in the SMILES, hydrogens last, from a machine-learned potential, ±0.004 eV)**

**N#CC[C@H]1C[C@@H]1/C=C\Cl**

{"conformer": "1", "shape": "C2-C3-C4-C5 85°; C5-C6-C7-C8 148°", "energy_above_the_lowest_ev": 0.000}
{"conformer": "2", "shape": "C2-C3-C4-C5 -153°; C5-C6-C7-C8 146°", "energy_above_the_lowest_ev": 0.014}
{"conformer": "3", "shape": "C2-C3-C4-C5 -34°; C5-C6-C7-C8 -128°", "energy_above_the_lowest_ev": 0.042}
{"conformer": "4", "shape": "C2-C3-C4-C5 85°; C5-C6-C7-C8 -148°", "energy_above_the_lowest_ev": 0.066}
{"conformer": "5", "shape": "C2-C3-C4-C5 -36°; C5-C6-C7-C8 73°", "energy_above_the_lowest_ev": 0.092}

**N#CC[C@H]1C[C@H]1/C=C/F**

{"conformer": "1", "shape": "C2-C3-C4-C5 -151°; C5-C6-C7-C8 -30°", "energy_above_the_lowest_ev": 0.000}
{"conformer": "2", "shape": "C2-C3-C4-C5 80°; C5-C6-C7-C8 -26°", "energy_above_the_lowest_ev": 0.011}
{"conformer": "3", "shape": "C2-C3-C4-C5 84°; C5-C6-C7-C8 -150°", "energy_above_the_lowest_ev": 0.026}
{"conformer": "4", "shape": "C2-C3-C4-C5 -157°; C5-C6-C7-C8 133°", "energy_above_the_lowest_ev": 0.039}

**N#CC[C@H]1C[C@H]1/C=C\F**

{"conformer": "1", "shape": "C2-C3-C4-C5 -16°; C5-C6-C7-C8 -157°", "energy_above_the_lowest_ev": 0.000}
{"conformer": "2", "shape": "C2-C3-C4-C5 -149°; C5-C6-C7-C8 -35°", "energy_above_the_lowest_ev": 0.011}
{"conformer": "3", "shape": "C2-C3-C4-C5 81°; C5-C6-C7-C8 134°", "energy_above_the_lowest_ev": 0.036}
{"conformer": "4", "shape": "C2-C3-C4-C5 80°; C5-C6-C7-C8 -34°", "energy_above_the_lowest_ev": 0.047}
{"conformer": "5", "shape": "C2-C3-C4-C5 -13°; C5-C6-C7-C8 -35°", "energy_above_the_lowest_ev": 0.104}

**N#CC[C@H]1C[C@@H]1/C=C/F**

{"conformer": "1", "shape": "C2-C3-C4-C5 -35°; C5-C6-C7-C8 26°", "energy_above_the_lowest_ev": 0.000}
{"conformer": "2", "shape": "C2-C3-C4-C5 -36°; C5-C6-C7-C8 -98°", "energy_above_the_lowest_ev": 0.015}
{"conformer": "3", "shape": "C2-C3-C4-C5 -154°; C5-C6-C7-C8 -105°", "energy_above_the_lowest_ev": 0.018}
{"conformer": "4", "shape": "C2-C3-C4-C5 84°; C5-C6-C7-C8 26°", "energy_above_the_lowest_ev": 0.020}
{"conformer": "5", "shape": "C2-C3-C4-C5 82°; C5-C6-C7-C8 -98°", "energy_above_the_lowest_ev": 0.032}